# Conformers, calculated (isolated molecules, atoms numbered as in the SMILES, hydrogens last, machine-learned potential, ±0.1 kcal/mol)

## CC[C@]1(S)CSc2cnccc21

conformer: shape | energy above the lowest (kcal/mol)
1: C1-C2-C3-S4 65°; C2-C3-S4-H18 180° | 0.00
2: C1-C2-C3-S4 -176°; C2-C3-S4-H18 -178° | 0.26
3: C1-C2-C3-S4 57°; C2-C3-S4-H18 168° | 0.42
4: C1-C2-C3-S4 178°; C2-C3-S4-H18 174° | 0.95
5: C1-C2-C3-S4 63°; C2-C3-S4-H18 71° | 1.20

## CN(C)[C@H]1CCC[C@H]1C(=O)C(=O)N/C(=C/c1nnon1)[N+](=O)[O-]

1: C1-N2-C4-C5 164°; C7-C8-C9-O10 26°; C8-C9-C11-O12 17°; C9-C11-N13-C14 176°; C11-N13-C14-C15 3° | 0.00
2: C1-N2-C4-C5 43°; C7-C8-C9-O10 26°; C8-C9-C11-O12 20°; C9-C11-N13-C14 175°; C11-N13-C14-C15 7° | 0.02
3: C1-N2-C4-C5 -43°; C7-C8-C9-O10 3°; C8-C9-C11-O12 12°; C9-C11-N13-C14 176°; C11-N13-C14-C15 3° | 0.24
4: C1-N2-C4-C5 44°; C7-C8-C9-O10 26°; C8-C9-C11-O12 19°; C9-C11-N13-C14 -179°; C11-N13-C14-C15 3° | 0.75
5: C1-N2-C4-C5 40°; C7-C8-C9-O10 -123°; C8-C9-C11-O12 -16°; C9-C11-N13-C14 -174°; C11-N13-C14-C15 -3° | 1.73

## CN(C)[C@H]1CCC[C@@H]1C(=O)C(=O)N/C(=C/c1nnon1)[N+](=O)[O-]

1: C1-N2-C4-C5 76°; C7-C8-C9-O10 -34°; C8-C9-C11-O12 -17°; C9-C11-N13-C14 -175°; C11-N13-C14-C15 -5° | 0.00
2: C1-N2-C4-C5 171°; C7-C8-C9-O10 -20°; C8-C9-C11-O12 -6°; C9-C11-N13-C14 177°; C11-N13-C14-C15 2° | 0.81
3: C1-N2-C4-C5 -64°; C7-C8-C9-O10 -58°; C8-C9-C11-O12 1°; C9-C11-N13-C14 -177°; C11-N13-C14-C15 0° | 0.82
4: C1-N2-C4-C5 78°; C7-C8-C9-O10 -99°; C8-C9-C11-O12 2°; C9-C11-N13-C14 177°; C11-N13-C14-C15 2° | 1.16
5: C1-N2-C4-C5 -48°; C7-C8-C9-O10 120°; C8-C9-C11-O12 6°; C9-C11-N13-C14 -178°; C11-N13-C14-C15 1° | 1.69

## CN(C)[C@H]1CCC[C@@H]1C(=O)C(=O)N/C(=C\c1nnon1)[N+](=O)[O-]

1: C1-N2-C4-C5 -49°; C7-C8-C9-O10 -35°; C8-C9-C11-O12 -13°; C9-C11-N13-C14 170°; C11-N13-C14-C15 45° | 0.00
2: C1-N2-C4-C5 -65°; C7-C8-C9-O10 -98°; C8-C9-C11-O12 10°; C9-C11-N13-C14 -174°; C11-N13-C14-C15 -45° | 0.21
3: C1-N2-C4-C5 -55°; C7-C8-C9-O10 118°; C8-C9-C11-O12 14°; C9-C11-N13-C14 -171°; C11-N13-C14-C15 -44° | 0.75
4: C1-N2-C4-C5 -62°; C7-C8-C9-O10 -19°; C8-C9-C11-O12 0°; C9-C11-N13-C14 -173°; C11-N13-C14-C15 -45° | 1.12
5: C1-N2-C4-C5 -52°; C7-C8-C9-O10 119°; C8-C9-C11-O12 -4°; C9-C11-N13-C14 173°; C11-N13-C14-C15 45° | 1.14

## C=C/C=C(/C=C)C(=O)CC

1: C1-C2-C3-C4 -179°; C3-C4-C5-C6 175°; C3-C4-C7-O8 -84°; C4-C7-C9-C10 175° | 0.00
2: C1-C2-C3-C4 -177°; C3-C4-C5-C6 172°; C3-C4-C7-O8 -68°; C4-C7-C9-C10 -82° | 0.71
3: C1-C2-C3-C4 180°; C3-C4-C5-C6 -39°; C3-C4-C7-O8 -20°; C4-C7-C9-C10 -171° | 1.27
4: C1-C2-C3-C4 -180°; C3-C4-C5-C6 -38°; C3-C4-C7-O8 -32°; C4-C7-C9-C10 -68° | 2.02

## C=C/C=C(\C=C)C(=O)CC

1: C1-C2-C3-C4 -176°; C3-C4-C5-C6 49°; C3-C4-C7-O8 -4°; C4-C7-C9-C10 177° | 0.00
2: C1-C2-C3-C4 -176°; C3-C4-C5-C6 49°; C3-C4-C7-O8 -7°; C4-C7-C9-C10 -84° | 1.18
3: C1-C2-C3-C4 176°; C3-C4-C5-C6 -51°; C3-C4-C7-O8 -10°; C4-C7-C9-C10 -77° | 1.20
4: C1-C2-C3-C4 179°; C3-C4-C5-C6 148°; C3-C4-C7-O8 -30°; C4-C7-C9-C10 -157° | 1.33
5: C1-C2-C3-C4 180°; C3-C4-C5-C6 161°; C3-C4-C7-O8 -50°; C4-C7-C9-C10 156° | 1.50